Computed conformers (isolated molecules, atoms numbered as in the SMILES, hydrogens last, ±0.4 kJ/mol)

N#C/C=N/OC(=O)CCl

conformer: shape | energy above the lowest (kJ/mol)
- 1: C3-N4-O5-C6 -180°; N4-O5-C6-O7 -180°; O5-C6-C8-Cl9 180° | 0.00
- 2: C3-N4-O5-C6 176°; N4-O5-C6-O7 172°; O5-C6-C8-Cl9 -71° | 0.71
- 3: C3-N4-O5-C6 -179°; N4-O5-C6-O7 -3°; O5-C6-C8-Cl9 -65° | 0.72
- 4: C3-N4-O5-C6 179°; N4-O5-C6-O7 0°; O5-C6-C8-Cl9 180° | 1.35

C[C@H](Br)Oc1ncc([Si](C)(C)C)s1

- 1: C1-C2-O4-C5 -161°; C2-O4-C5-N6 11°; C7-C8-Si9-C10 1° | 0.00
- 2: C1-C2-O4-C5 -89°; C2-O4-C5-N6 4°; C7-C8-Si9-C10 0° | 8.44
- 3: C1-C2-O4-C5 -163°; C2-O4-C5-N6 180°; C7-C8-Si9-C10 -115° | 11.72
- 4: C1-C2-O4-C5 59°; C2-O4-C5-N6 -5°; C7-C8-Si9-C10 2° | 13.86

CP(C)CC#CC1CCC1

- 1: C1-P2-C4-C5 50° | 0.00
- 2: C1-P2-C4-C5 50° | 0.13
- 3: C1-P2-C4-C5 51° | 3.04
- 4: C1-P2-C4-C5 50° | 3.74
- 5: C1-P2-C4-C5 -70° | 4.69

CP(C)[C@H](n1nnnc1C(F)(F)F)[N+](=O)[O-]

- 1: C1-P2-C4-N5 87°; P2-C4-N5-N6 -31°; N8-C9-C10-F11 -126°; P2-C4-N14-O15 -80° | 0.00
- 2: C1-P2-C4-N5 -53°; P2-C4-N5-N6 -34°; N8-C9-C10-F11 -6°; P2-C4-N14-O15 117° | 9.16
- 3: C1-P2-C4-N5 69°; P2-C4-N5-N6 -43°; N8-C9-C10-F11 117°; P2-C4-N14-O15 122° | 11.96
- 4: C1-P2-C4-N5 -146°; P2-C4-N5-N6 109°; N8-C9-C10-F11 -49°; P2-C4-N14-O15 -44° | 15.99

C[C@H]1CC[C@]2(C(F)F)c3[nH]ncc3[C@@]2(C#Cc2ncccn2)C1

- 1: C4-C5-C6-F7 -74°; C1 on C2 equatorial; C6 on C5 axial; C9 on C5 equatorial; C13 on C14 equatorial; C15 on C14 axial | 0.00
- 2: C4-C5-C6-F7 -75° | 1.73
- 3: C4-C5-C6-F7 38° | 3.42
- 4: C4-C5-C6-F7 164° | 17.73

C[C@H]1CC[C@@]2(C(F)F)c3[nH]ncc3[C@@]2(C#Cc2ncccn2)C1

- 1: C4-C5-C6-F7 -50° | 0.00
- 2: C4-C5-C6-F7 64° | 3.93
- 3: C4-C5-C6-F7 53° | 7.63
- 4: C4-C5-C6-F7 55° | 8.99